## Vibrations (computed, gas phase, harmonic)

### C=C(C)/C=C/[C@H]1C[C@@H]1Cl, C8H11Cl

Vibrational wavenumbers, cm⁻¹: 35, 78, 114, 170, 216, 222, 238, 311, 375, 431, 486, 508, 585, 692, 715, 835, 848, 867, 909, 921, 940, 990, 999, 1012, 1053, 1068, 1073, 1088, 1108, 1140, 1234, 1287, 1296, 1332, 1353, 1413, 1417, 1450, 1488, 1490, 1506, 1662, 1702, 3036, 3099, 3133, 3145, 3150, 3155, 3158, 3166, 3204, 3237, 3248
Zero-point energy: 104.9 kcal/mol
Entropy at 298.15 K (vibrations below 60 cm^-1 counted as 60): 411.2 J/(mol K)
Rotational constants (GHz): 4.179, 0.488, 0.457

### C=C(C)/C=C\[C@H]1C[C@H]1Cl, C8H11Cl

Vibrational wavenumbers, cm⁻¹: 30, 68, 123, 161, 187, 206, 297, 350, 394, 401, 466, 584, 657, 678, 718, 793, 795, 837, 888, 918, 938, 985, 993, 1022, 1031, 1060, 1068, 1100, 1134, 1163, 1222, 1273, 1279, 1323, 1353, 1413, 1445, 1468, 1486, 1489, 1502, 1679, 1692, 3032, 3094, 3130, 3142, 3144, 3146, 3172, 3179, 3206, 3236, 3241
Zero-point energy: 104.9 kcal/mol
Entropy at 298.15 K (vibrations below 60 cm^-1 counted as 60): 410.4 J/(mol K)
Rotational constants (GHz): 3.266, 0.609, 0.549

### C=C(C)/C=C\[C@H]1C[C@@H]1Cl, C8H11Cl

Vibrational wavenumbers, cm⁻¹: 32, 60, 112, 179, 191, 222, 291, 346, 372, 392, 429, 558, 649, 695, 724, 788, 820, 884, 910, 928, 954, 982, 990, 992, 1030, 1068, 1071, 1107, 1109, 1163, 1230, 1271, 1278, 1285, 1367, 1413, 1448, 1467, 1485, 1490, 1503, 1675, 1691, 3031, 3093, 3129, 3135, 3144, 3146, 3156, 3184, 3202, 3237, 3243
Zero-point energy: 104.9 kcal/mol
Entropy at 298.15 K (vibrations below 60 cm^-1 counted as 60): 412.1 J/(mol K)
Rotational constants (GHz): 2.633, 0.682, 0.576

### O=C(/C=C/[C@H](O)c1ccc(Cl)cc1)CCO, C12H13ClO3

Vibrational wavenumbers, cm⁻¹: 19, 22, 34, 51, 96, 108, 146, 165, 178, 226, 229, 262, 295, 308, 320, 356, 401, 416, 456, 488, 536, 547, 554, 617, 643, 691, 724, 737, 802, 843, 847, 877, 890, 901, 960, 969, 980, 987, 1016, 1035, 1063, 1095, 1105, 1119, 1120, 1146, 1194, 1210, 1218, 1224, 1252, 1279, 1310, 1321, 1331, 1364, 1399, 1402, 1412, 1431, 1440, 1448, 1511, 1529, 1624, 1645, 1686, 1743, 2991, 3027, 3029, 3073, 3108, 3171, 3178, 3190, 3200, 3213, 3214, 3799, 3839
Zero-point energy: 143.5 kcal/mol
Entropy at 298.15 K (vibrations below 60 cm^-1 counted as 60): 536.8 J/(mol K)
Rotational constants (GHz): 0.939, 0.161, 0.147